Computed geometry (isolated molecules, Å, at the energy minimum):

22
C7H12F2O
C 1.29 0.91 0.55
H -0.99 1.12 -1.03
F -2.08 -0.55 -2.64
H 1.41 1.03 -1.60
H -2.15 -0.87 -0.12
C -0.78 -0.19 1.41
C -0.75 -0.42 -2.43
H 0.63 0.06 3.57
O 0.99 0.61 2.88
H 0.84 1.90 0.66
H -0.63 -1.75 -0.07
H 1.20 -0.97 1.57
F -0.28 0.41 -3.39
C 0.71 0.01 1.62
C -1.07 -0.75 0.02
H -0.29 -1.40 -2.58
C -0.49 0.15 -1.06
H -1.27 0.78 1.53
H 1.52 -0.61 -0.96
H -1.19 -0.85 2.18
C 1.01 0.36 -0.84
H 2.36 1.02 0.72
SMILES: O[C@@H]1CC[C@@H](C(F)F)CC1

34
C16H10N6O2
C -0.66 1.19 0.28
H 1.76 4.37 -1.18
N 2.51 -6.54 -1.43
H 0.55 0.83 -4.31
C 0.80 1.61 -3.60
C 1.20 -4.94 0.04
O 0.58 4.49 0.62
C 0.31 1.52 -2.28
C -0.45 -3.34 2.90
N -0.94 0.25 -0.67
C -2.07 -0.18 1.78
C -0.16 -3.29 1.55
C -1.22 -2.19 3.21
H -0.73 -0.34 -2.61
N 0.28 3.36 0.97
O 0.13 3.06 2.16
C 0.09 2.35 -0.03
N -1.18 0.93 1.49
H -2.64 0.09 2.66
H -0.68 -1.81 0.10
H -0.14 -4.12 3.57
H 2.53 4.32 -3.48
N 1.57 2.58 -4.03
C -0.49 0.43 -1.88
C 1.46 3.56 -1.81
H -1.61 -1.92 4.17
H -2.77 -0.29 0.95
C 1.89 3.53 -3.12
C 1.91 -5.81 -0.75
N -0.74 -2.15 1.04
C 0.57 -4.18 0.74
C -1.37 -1.47 2.04
H -0.88 1.54 2.24
C 0.62 2.52 -1.34
SMILES: N#CC#Cc1ccc(CNc2ncc3cnccc3c2[N+](=O)[O-])[nH]1